# Conformers of Brc1cccc(/C=C\CC2CC2)c1, computed (gas phase, atoms numbered as in the SMILES, hydrogens last, machine-learned potential, ±0.4 kJ/mol)

| conformer | shape | ΔE (kJ/mol) |
| --- | --- | --- |
| 1 | C5-C6-C7-C8 139°; C7-C8-C9-C10 111°; C8-C9-C10-C11 83° | 0.0 |
| 2 | C5-C6-C7-C8 -143°; C7-C8-C9-C10 136°; C8-C9-C10-C11 -83° | 0.4 |
| 3 | C5-C6-C7-C8 43°; C7-C8-C9-C10 -111°; C8-C9-C10-C11 -153° | 0.7 |
| 4 | C5-C6-C7-C8 52°; C7-C8-C9-C10 -127°; C8-C9-C10-C11 163° | 4.2 |
| 5 | C5-C6-C7-C8 89°; C7-C8-C9-C10 112°; C8-C9-C10-C11 -158° | 5.3 |